**Calculated enthalpies of isomers (gas phase, 298.15 K)**

C10H8BrF (±0.2 kcal/mol):

isomer: relative enthalpy (kcal/mol)
Fc1ccc(/C=C\C=C\Br)cc1: 3.0
Fc1ccc(/C=C\C=C/Br)cc1: 2.5
Fc1ccc(/C=C/C=C/Br)cc1: 0.7
Fc1ccc(/C=C/C=C\Br)cc1: 0.0

C15H20NP (±0.3 kcal/mol):

CP(C)[C@@H]1CC[C@H](c2ccc(C#N)cc2)CC1: 0.8
CP(C)[C@@H]1CC[C@@H](c2ccc(C#N)cc2)CC1: 0.0

C11H9F3S (±0.7 kcal/mol):

CSC1=C[C@H]1c1ccc(C(F)(F)F)cc1: 3.4
FC(F)(F)c1ccc([C@H]2[C@@H]3[C@H](S)[C@H]23)cc1: 0.0

C8H10O3 (±0.2 kcal/mol):

C=CCC(=O)/C=C\CC(=O)O: 0.2
C=CCC(=O)/C=C/CC(=O)O: 0.0